Computed vibrations (gas phase, harmonic)

CO[C@@H](O)C[C@H]1SCO[C@@]2(C(F)F)C[C@]([N+](=O)[O-])(C(F)(F)F)[C@@H]12, C11H14F5NO5S:

Vibrational wavenumbers, cm⁻¹: 30, 49, 52, 58, 64, 71, 75, 103, 113, 123, 140, 161, 171, 197, 201, 217, 236, 249, 263, 289, 306, 312, 336, 362, 370, 402, 413, 440, 477, 482, 508, 542, 561, 572, 588, 594, 624, 662, 668, 720, 738, 754, 779, 804, 841, 859, 870, 930, 967, 995, 1030, 1054, 1064, 1086, 1096, 1096, 1110, 1126, 1135, 1158, 1170, 1181, 1187, 1194, 1216, 1221, 1226, 1228, 1235, 1253, 1286, 1295, 1315, 1323, 1335, 1349, 1357, 1379, 1383, 1388, 1394, 1414, 1427, 1445, 1459, 1481, 1485, 1492, 1498, 1523, 1623, 3016, 3018, 3022, 3063, 3067, 3100, 3103, 3109, 3118, 3129, 3152, 3154, 3193, 3806
Zero-point energy: 706 kJ/mol
Entropy at 298.15 K (vibrations below 60 cm^-1 counted as 60): 655.7 J/(mol K)
Rotational constants (GHz): 0.271, 0.242, 0.216

CO[C@@H](O)COc1cnc(N)nn1, C6H10N4O3:

Vibrational wavenumbers, cm⁻¹: 43, 56, 75, 113, 141, 180, 216, 233, 296, 334, 377, 388, 426, 449, 485, 494, 525, 554, 588, 592, 612, 661, 800, 809, 870, 909, 963, 1001, 1049, 1066, 1089, 1110, 1142, 1154, 1176, 1187, 1228, 1270, 1321, 1352, 1365, 1378, 1411, 1437, 1478, 1482, 1492, 1498, 1504, 1523, 1576, 1630, 1657, 3016, 3024, 3085, 3099, 3153, 3155, 3188, 3599, 3710, 3724
Zero-point energy: 476 kJ/mol
Entropy at 298.15 K (vibrations below 60 cm^-1 counted as 60): 461.8 J/(mol K)
Rotational constants (GHz): 2.301, 0.377, 0.342

CO[C@@H](O)Cc1c[nH]nc1CCO, C8H14N2O3:

Vibrational wavenumbers, cm⁻¹: 16, 37, 67, 88, 125, 150, 171, 195, 206, 276, 285, 341, 378, 397, 431, 512, 518, 565, 574, 602, 645, 678, 728, 775, 837, 879, 894, 940, 947, 976, 1027, 1079, 1083, 1099, 1101, 1134, 1150, 1186, 1204, 1224, 1226, 1248, 1260, 1286, 1319, 1365, 1380, 1394, 1403, 1412, 1446, 1455, 1478, 1481, 1484, 1496, 1498, 1512, 1523, 1528, 1606, 3013, 3016, 3030, 3036, 3068, 3074, 3096, 3101, 3116, 3148, 3274, 3687, 3761, 3766
Zero-point energy: 601 kJ/mol
Entropy at 298.15 K (vibrations below 60 cm^-1 counted as 60): 481.8 J/(mol K)
Rotational constants (GHz): 1.624, 0.427, 0.373

CO[C@@H](O)Cc1ccccc1OC(C)=O, C11H14O4:

Vibrational wavenumbers, cm⁻¹: 47, 54, 69, 77, 86, 101, 109, 139, 184, 201, 232, 298, 316, 338, 407, 446, 466, 512, 522, 536, 560, 587, 617, 670, 684, 754, 774, 797, 839, 873, 903, 937, 945, 968, 998, 1030, 1035, 1061, 1070, 1098, 1130, 1150, 1173, 1187, 1202, 1204, 1244, 1249, 1263, 1282, 1314, 1342, 1371, 1397, 1407, 1435, 1480, 1481, 1481, 1488, 1491, 1498, 1522, 1531, 1633, 1659, 1810, 3013, 3021, 3065, 3068, 3095, 3124, 3145, 3150, 3182, 3187, 3197, 3205, 3214, 3748
Zero-point energy: 623 kJ/mol
Entropy at 298.15 K (vibrations below 60 cm^-1 counted as 60): 517.1 J/(mol K)
Rotational constants (GHz): 0.702, 0.579, 0.373

CO[C@@H](O)Cn1cnnn1, C4H8N4O2:

Vibrational wavenumbers, cm⁻¹: 43, 65, 106, 150, 191, 238, 311, 332, 405, 506, 585, 628, 672, 729, 777, 865, 915, 940, 987, 1048, 1057, 1107, 1126, 1154, 1186, 1192, 1206, 1232, 1279, 1332, 1333, 1389, 1393, 1465, 1471, 1482, 1486, 1499, 1523, 1532, 3021, 3031, 3098, 3108, 3160, 3161, 3295, 3716
Zero-point energy: 374 kJ/mol
Entropy at 298.15 K (vibrations below 60 cm^-1 counted as 60): 402.3 J/(mol K)
Rotational constants (GHz): 2.635, 0.923, 0.866

CO[C@@H](O)[P@@](C)c1ncn[nH]1, C5H10N3O2P:

Vibrational wavenumbers, cm⁻¹: 40, 67, 103, 132, 148, 168, 179, 202, 257, 292, 320, 360, 434, 477, 595, 610, 679, 700, 720, 729, 767, 904, 906, 920, 977, 980, 1027, 1099, 1129, 1131, 1183, 1199, 1213, 1254, 1283, 1309, 1328, 1352, 1363, 1462, 1468, 1471, 1472, 1487, 1496, 1521, 1542, 3004, 3018, 3045, 3102, 3131, 3154, 3155, 3274, 3589, 3666
Zero-point energy: 434 kJ/mol
Entropy at 298.15 K (vibrations below 60 cm^-1 counted as 60): 448.9 J/(mol K)
Rotational constants (GHz): 1.348, 0.777, 0.638